## Bond strengths, calculated (isolated molecules, 298.15 K, machine-learned potential, ±0.5 kcal/mol)

### C1CCCNCCC1

bond	radicals formed	bond dissociation enthalpy (kcal/mol)
C-H	[CH]1CCCNCCC1 + [H] (hydrogen atom)	95.4
C-H	[CH]1CCCCNCC1 + [H] (hydrogen atom)	95.3
C-H	[CH]1CCCCCNC1 + [H] (hydrogen atom)	93.3
C-H	[CH]1CCCCCCN1 + [H] (hydrogen atom)	89.0
N-H	C1CCC[N]CCC1 + [H] (hydrogen atom)	90.6

### C1CCCOCC1

bond	radicals formed	bond dissociation enthalpy (kcal/mol)
C-H	[CH]1CCCOCC1 + [H] (hydrogen atom)	97.0
C-H	[CH]1CCCCOC1 + [H] (hydrogen atom)	96.4
C-H	[CH]1CCCCCO1 + [H] (hydrogen atom)	93.4

### C1CCCSCC1

bond	radicals formed	bond dissociation enthalpy (kcal/mol)
C-H	[CH]1CCCSCC1 + [H] (hydrogen atom)	96.4
C-H	[CH]1CCCCSC1 + [H] (hydrogen atom)	96.3
C-H	[CH]1CCCCCS1 + [H] (hydrogen atom)	91.4

### C1CCCSCCC1

bond	radicals formed	bond dissociation enthalpy (kcal/mol)
C-H	[CH]1CCCSCCC1 + [H] (hydrogen atom)	94.0
C-H	[CH]1CCCCSCC1 + [H] (hydrogen atom)	93.2
C-H	[CH]1CCCCCSC1 + [H] (hydrogen atom)	95.1
C-H	[CH]1CCCCCCS1 + [H] (hydrogen atom)	92.0

### C1CCNC23NCCCOC2CC3CC1

bond	radicals formed	bond dissociation enthalpy (kcal/mol)
C-H	[CH]1CCNC23NCCCOC2CC3CC1 + [H] (hydrogen atom)	96.4
C-H	[CH]1CCCC2CC3OCCCNC23NC1 + [H] (hydrogen atom)	97.3
C-H	[CH]1CCCCC2CC3OCCCNC23N1 + [H] (hydrogen atom)	93.5
N-H	C1CC[N]C23NCCCOC2CC3CC1 + [H] (hydrogen atom)	94.7
N-H	C1CCNC23[N]CCCOC2CC3CC1 + [H] (hydrogen atom)	96.9
C-H	[CH]1CCOC2CC3CCCCCNC32N1 + [H] (hydrogen atom)	95.3
C-H	[CH]1CNC23NCCCCCC2CC3OC1 + [H] (hydrogen atom)	99.4
C-H	[CH]1CCNC23NCCCCCC2CC3O1 + [H] (hydrogen atom)	98.1
C-H	C1CCNC23NCCCO[C]2CC3CC1 + [H] (hydrogen atom)	95.6
C-H	[CH]1C2CCCCCNC23NCCCOC13 + [H] (hydrogen atom)	100.6
C-H	C1CCNC23NCCCOC2C[C]3CC1 + [H] (hydrogen atom)	99.8
C-H	[CH]1CCCCNC23NCCCOC2CC13 + [H] (hydrogen atom)	97.7
C-H	[CH]1CCCNC23NCCCOC2CC3C1 + [H] (hydrogen atom)	97.8

### C1CCNC2CCCC2CC1

bond	radicals formed	bond dissociation enthalpy (kcal/mol)
C-H	[CH]1CCNC2CCCC2CC1 + [H] (hydrogen atom)	96.4
C-H	[CH]1CCCC2CCCC2NC1 + [H] (hydrogen atom)	95.5
C-H	[CH]1CCCCC2CCCC2N1 + [H] (hydrogen atom)	90.7
N-H	C1CC[N]C2CCCC2CC1 + [H] (hydrogen atom)	91.7
C-H	C1CCN[C]2CCCC2CC1 + [H] (hydrogen atom)	89.0
C-H	[CH]1CCC2CCCCCNC12 + [H] (hydrogen atom)	97.5
C-H	[CH]1CC2CCCCCNC2C1 + [H] (hydrogen atom)	96.2
C-H	[CH]1CCC2NCCCCCC12 + [H] (hydrogen atom)	96.2
C-H	C1CCNC2CCC[C]2CC1 + [H] (hydrogen atom)	93.6
C-H	[CH]1CCCCNC2CCCC12 + [H] (hydrogen atom)	94.6
C-H	[CH]1CCCNC2CCCC2C1 + [H] (hydrogen atom)	95.4

### C1CCNC2CCCCC3CSCCC32CC1

bond	radicals formed	bond dissociation enthalpy (kcal/mol)
C-H	[CH]1CCNC2CCCCC3CSCCC32CC1 + [H] (hydrogen atom)	95.5
C-H	[CH]1CCCC23CCSCC2CCCCC3NC1 + [H] (hydrogen atom)	101.4
C-H	[CH]1CCCCC23CCSCC2CCCCC3N1 + [H] (hydrogen atom)	94.5
N-H	C1CC[N]C2CCCCC3CSCCC32CC1 + [H] (hydrogen atom)	93.9
C-H	C1CCN[C]2CCCCC3CSCCC23CC1 + [H] (hydrogen atom)	92.4
C-H	[CH]1CCCC2CSCCC23CCCCCNC13 + [H] (hydrogen atom)	94.9
C-H	[CH]1CCC2CSCCC23CCCCCNC3C1 + [H] (hydrogen atom)	98.0
C-H	[CH]1CCC2NCCCCCC23CCSCC3C1 + [H] (hydrogen atom)	100.4
C-H	[CH]1CCCC2NCCCCCC23CCSCC13 + [H] (hydrogen atom)	96.9
C-H	C1CCNC2CCCC[C]3CSCCC32CC1 + [H] (hydrogen atom)	92.3
C-H	[CH]1SCCC23CCCCCNC2CCCCC13 + [H] (hydrogen atom)	92.9
C-H	[CH]1CC23CCCCCNC2CCCCC3CS1 + [H] (hydrogen atom)	93.0
C-H	[CH]1CSCC2CCCCC3NCCCCCC123 + [H] (hydrogen atom)	98.3
C-H	[CH]1CCCCNC2CCCCC3CSCCC132 + [H] (hydrogen atom)	98.1
C-H	[CH]1CCCNC2CCCCC3CSCCC32C1 + [H] (hydrogen atom)	95.9